Calculated reaction energies (isolated molecules, 298.15 K, ±0.02 to 0.05 eV)

reaction: type | ΔH (eV) | Gibbs energy of reaction (eV) | log10 K
OCC1COC(O)C1 = O=C1CC(CO)CO1 + hydrogen ([H][H]): loss of hydrogen from the alcohol | 0.209 | -0.196 | 3.3
OCC1COC(O)C1 + chlorine (ClCl) = OCC1CC(O)OC1Cl + hydrogen chloride (Cl): chlorination of a saturated carbon | -1.401 | -1.410 | 23.8
OCC1COC(O)C1 + methane (C) = CC1COC(O)C1 + methanol (CO): exchange of groups with methane | 0.303 | 0.182 | -3.1
OCC1COC(O)C1 = OCC1C=COC1 + water (O): loss of water | 0.691 | 0.173 | -2.9
OCC1COC(O)C1 = O=CC1COC(O)C1 + hydrogen ([H][H]): loss of hydrogen from the alcohol | 0.807 | 0.397 | -6.7
OCC1COC(O)C1 = C=C1COC(O)C1 + water (O): loss of water | 0.412 | -0.105 | 1.8
OCC1COC(O)C1 + chlorine (ClCl) = OCC1(Cl)COC(O)C1 + hydrogen chloride (Cl): chlorination of a saturated carbon | -1.328 | -1.294 | 21.9
CN(C)N1CCC(C(F)(F)F)CC1=O + chlorine (ClCl) = CN(C)N1C(=O)CC(C(F)(F)F)CC1Cl + hydrogen chloride (Cl): chlorination of a saturated carbon | -1.412 | -1.370 | 23.2
CN(C)N1CCC(C(F)(F)F)CC1=O + chlorine (ClCl) = CN(C)N1CCC(Cl)(C(F)(F)F)CC1=O + hydrogen chloride (Cl): chlorination of a saturated carbon | -1.186 | -1.135 | 19.2
CN(C)N1CCC(C(F)(F)F)CC1=O + methane (C) = CC1CCN(N(C)C)C(=O)C1 + fluoroform (FC(F)F): exchange of groups with methane | 0.359 | 0.274 | -4.6
CC(C)(C)COC(=O)C(O)Cc1ccccc1 + water (O) = CC(C)(C)CO + O=C(O)C(O)Cc1ccccc1: hydrolysis of the C(=O)-O bond | 0.248 | 0.156 | -2.6
CC(C)(C)COC(=O)C(O)Cc1ccccc1 + nitric acid (O[N+](=O)[O-]) = CC(C)(C)COC(=O)C(O)Cc1ccccc1[N+](=O)[O-] + water (O): nitration of the aromatic ring with nitric acid | -1.256 | -1.141 | 19.3
CC(C)(C)COC(=O)C(O)Cc1ccccc1 + chlorine (ClCl) = CC(C)(C)COC(=O)C(O)Cc1cccc(Cl)c1 + hydrogen chloride (Cl): chlorination of the aromatic ring | -1.262 | -1.208 | 20.4
CC(C)(C)COC(=O)C(O)Cc1ccccc1 + chlorine (ClCl) = CC(C)(C)C(Cl)OC(=O)C(O)Cc1ccccc1 + hydrogen chloride (Cl): chlorination of a saturated carbon | -1.313 | -1.262 | 21.3
CC(C)(C)COC(=O)C(O)Cc1ccccc1 = CC(C)(C)COC(=O)C=Cc1ccccc1 + water (O): loss of water | 0.322 | -0.187 | 3.2
CC(C)(C)COC(=O)C(O)Cc1ccccc1 + chlorine (ClCl) = CC(C)(CCl)COC(=O)C(O)Cc1ccccc1 + hydrogen chloride (Cl): chlorination of a saturated carbon | -1.253 | -1.202 | 20.3
CC(C)(C)COC(=O)C(O)Cc1ccccc1 = CC(C)(C)COC(=O)C(=O)Cc1ccccc1 + hydrogen ([H][H]): loss of hydrogen from the alcohol | 0.961 | 0.568 | -9.6
CC(C)(C)COC(=O)C(O)Cc1ccccc1 + nitric acid (O[N+](=O)[O-]) = CC(C)(C)COC(=O)C(O)Cc1ccc([N+](=O)[O-])cc1 + water (O): nitration of the aromatic ring with nitric acid | -1.358 | -1.243 | 21.0
COc1ccc(C=CC(O)[N+](=O)[O-])cc1 + hydrogen bromide (Br) = COc1ccc(C(Br)CC(O)[N+](=O)[O-])cc1: addition of hydrogen bromide to the C=C bond | -0.647 | -0.152 | 2.6
COc1ccc(C=CC(O)[N+](=O)[O-])cc1 + chlorine (ClCl) = COc1ccc(C=CC(O)(Cl)[N+](=O)[O-])cc1 + hydrogen chloride (Cl): chlorination of a saturated carbon | -1.252 | -1.205 | 20.4
COc1ccc(C=CC(O)[N+](=O)[O-])cc1 + hydrogen chloride (Cl) = COc1ccc(C(Cl)CC(O)[N+](=O)[O-])cc1: addition of hydrogen chloride to the C=C bond | -0.559 | -0.081 | 1.4
COc1ccc(C=CC(O)[N+](=O)[O-])cc1 + methane (C) = CC=Cc1ccc(OC)cc1 + O=[N+]([O-])CO: exchange of groups with methane | 0.294 | 0.171 | -2.9
COc1ccc(C=CC(O)[N+](=O)[O-])cc1 + hydrogen chloride (Cl) = COc1ccc(CC(Cl)C(O)[N+](=O)[O-])cc1: addition of hydrogen chloride to the C=C bond | -0.579 | -0.083 | 1.4
COc1ccc(C=CC(O)[N+](=O)[O-])cc1 + chlorine (ClCl) = O=[N+]([O-])C(O)C=Cc1ccc(OCCl)cc1 + hydrogen chloride (Cl): chlorination of a saturated carbon | -1.291 | -1.252 | 21.2
COc1ccc(C=CC(O)[N+](=O)[O-])cc1 + chlorine (ClCl) = COc1ccc(C=CC(O)[N+](=O)[O-])cc1Cl + hydrogen chloride (Cl): chlorination of the aromatic ring | -1.184 | -1.151 | 19.5
COc1ccc(C=CC(O)[N+](=O)[O-])cc1 = COc1ccc(C=CC(=O)[N+](=O)[O-])cc1 + hydrogen ([H][H]): loss of hydrogen from the alcohol | 0.739 | 0.361 | -6.1
COC(C)(CC#N)OC + methane (C) = hydrogen cyanide (C#N) + CCC(C)(OC)OC: exchange of groups with methane | 0.424 | 0.414 | -7.0
COC(C)(CC#N)OC + chlorine (ClCl) = COC(C)(OC)C(Cl)C#N + hydrogen chloride (Cl): chlorination of a saturated carbon | -0.974 | -0.939 | 15.9
COC(C)(CC#N)OC + water (O) = COC(C)(CC(N)=O)OC: addition of water to the C≡N bond | -0.767 | -0.253 | 4.3
COC(C)(CC#N)OC + methane (C) = CCC#N + COC(C)OC: exchange of groups with methane | 0.265 | 0.147 | -2.5
COC(C)(CC#N)OC + chlorine (ClCl) = COC(CCl)(CC#N)OC + hydrogen chloride (Cl): chlorination of a saturated carbon | -1.165 | -1.130 | 19.1
Brc1cnc(-c2ccccc2)cn1 + hydrogen chloride (Cl) = Clc1cnc(-c2ccccc2)cn1 + hydrogen bromide (Br): exchange of bromine for chlorine | 0.029 | 0.026 | -0.4
Brc1cnc(-c2ccccc2)cn1 + nitric acid (O[N+](=O)[O-]) = O=[N+]([O-])c1nc(Br)cnc1-c1ccccc1 + water (O): nitration of the aromatic ring with nitric acid | -0.961 | -0.902 | 15.3
Brc1cnc(-c2ccccc2)cn1 + chlorine (ClCl) = Clc1cccc(-c2cnc(Br)cn2)c1 + hydrogen chloride (Cl): chlorination of the aromatic ring | -1.260 | -1.232 | 20.8
Brc1cnc(-c2ccccc2)cn1 + nitric acid (O[N+](=O)[O-]) = O=[N+]([O-])c1cccc(-c2cnc(Br)cn2)c1 + water (O): nitration of the aromatic ring with nitric acid | -1.292 | -1.225 | 20.7
Brc1cnc(-c2ccccc2)cn1 + chlorine (ClCl) = Clc1nc(Br)cnc1-c1ccccc1 + hydrogen chloride (Cl): chlorination of the aromatic ring | -1.165 | -1.134 | 19.2